**Isomers (calculated, gas phase, 298.15 K, machine-learned potential, ±1.1 kJ/mol)**

C10H16FNOS

isomer: relative enthalpy (kJ/mol)
- O=C(N[C@@H]1CC[C@H](F)C1)[C@H]1CCCS1: 3
- O=C(N[C@@H]1CC[C@@H](F)C1)[C@H]1CCCS1: 1
- O=C(N[C@@H]1CC[C@@H](F)C1)[C@@H]1CCCS1: 1
- O=C(N[C@@H]1CC[C@H](F)C1)[C@@H]1CCCS1: 0

C14H24N2O3S

- COC(=O)[C@@H]1C[C@H](NCC2CCC2)S[C@@H](NC(C)=O)C1: 7
- COC(=O)[C@@H]1C[C@H](NC(C)=O)S[C@H](NCC2CCC2)C1: 6
- COC(=O)[C@@H]1C[C@@H](NCC2CCC2)S[C@H](NC(C)=O)C1: 6
- COC(=O)[C@H]1C[C@H](NC(C)=O)S[C@H](NCC2CCC2)C1: 0

C3H8O3Si

- O=C(CO)[C@@H](O)[SiH3]: 223
- COC(=O)[SiH2]CO: 196
- CO[SiH2]C(=O)OC: 96
- CC(=O)OCO[SiH3]: 60
- CO[SiH2]CC(=O)O: 12
- CC(=O)OC[SiH2]O: 0

C8H9BrO

- CC#C[C@@H]1CC[C@H](Br)C1=O: 0
- CC#C[C@@H]1CC[C@@H](Br)C1=O: 0

C9H17NO2

- CC(=O)[C@@H]1CCC[C@@H](N(C)C)O1: 7
- CC(=O)[C@@H]1CCC[C@H](N(C)C)O1: 0

C16H24OS

- CS[C@@H]1CCC[C@@H](OCCc2ccccc2)CC1: 1
- CS[C@@H]1CCC[C@H](OCCc2ccccc2)CC1: 0